Geometry (calculated, isolated molecules, Å, at the energy minimum)

38
C15H20O3
H -2.1889 -0.1079 6.5185
H 2.6480 -1.4485 -4.2953
C 0.1091 0.1610 -2.6279
C -0.4428 0.5004 1.8146
H 2.0027 1.5488 -4.0498
C -1.4016 0.7841 4.0200
H 1.7844 -2.0187 -2.8667
H -2.1946 1.1807 4.6348
O -1.5482 1.5412 -0.0264
O -0.1249 1.3438 -2.4295
C -0.4764 0.6858 0.3198
H -0.9495 -1.4811 0.2248
C 2.0850 -1.1287 -3.4182
H -0.9328 -0.5831 -5.0342
H 0.4695 1.1409 0.0047
H -0.9313 0.0184 7.7676
H -0.4547 -1.8879 -2.0586
C -1.2142 0.3175 6.7640
H 1.9011 0.5868 -5.5319
C 1.3501 0.9189 -4.6518
C -1.4425 0.9903 2.6387
H 2.7504 -0.5424 -2.7837
O -0.2066 -0.1836 5.9090
H 1.4879 -0.9604 4.2117
H 0.5086 1.5281 -4.9755
H 0.4846 -1.4427 -5.6405
C -0.3449 0.0761 4.5798
C -0.0487 -1.1472 -4.7369
H -1.2718 1.4060 6.7111
C -0.6124 -0.6499 -0.3841
C -0.3487 -0.8808 -1.6788
H 1.4111 -0.5907 1.7656
C 0.6700 -0.4196 3.7579
H -0.3733 -2.0551 -4.2307
H -1.3892 1.7571 -0.9544
C 0.8794 -0.2951 -3.8627
C 0.6161 -0.2059 2.3932
H -2.2601 1.5433 2.2017

Structure: COc1ccc([C@H](O)/C=C\C(=O)C(C)(C)C)cc1

55
C17H33N3O2
C -0.3423 -1.4808 0.2122
H -1.0434 -3.8175 -0.7223
C -1.2709 -1.5818 1.4473
H 0.9406 -2.6072 2.4077
H -0.1302 2.2465 0.3426
C 0.3225 -3.2125 1.7378
H -3.1972 -0.7420 3.1056
H -2.5276 0.7740 1.3005
C 0.0494 -3.8056 -0.6999
H -1.7573 4.1101 -1.1716
H 3.6176 3.3572 -1.0850
H -3.8923 0.1452 0.3514
C 1.5604 1.5024 -0.7691
C 0.9640 3.9410 -0.4490
H 1.5824 -2.5000 0.0918
H -3.3944 -2.4661 2.7528
H 0.3005 0.0480 -1.7290
H 3.1957 1.1646 -2.1388
C -3.4887 -1.4699 2.3332
N -2.6661 -1.3426 1.1355
H -0.5927 4.7321 0.7968
H 0.3844 -3.5592 -1.7099
C 2.9076 3.2965 -1.9157
H 1.7315 1.7840 -2.8909
C -0.1609 4.9378 -0.1903
H 1.1119 4.3103 -2.5534
H 0.2626 5.9431 -0.1531
N -1.0779 -2.9067 2.0329
H 2.1860 5.3056 -1.5852
C -2.8406 -0.0045 0.5882
H -1.7621 5.7279 -1.1874
C 0.4365 2.5118 -0.5528
H 3.4602 3.5482 -2.8222
H -0.8958 -0.8397 2.1744
H -0.9324 -1.4848 -0.7120
C 0.5354 -2.7412 0.2870
O 0.0661 -5.5160 0.9975
O 0.3707 -0.2647 0.3073
H 1.6313 3.9867 0.4208
H -1.6602 -3.5611 1.5150
C 0.5258 -5.1889 -0.3026
C 1.0180 0.0948 -0.8966
H 2.2229 1.5260 0.1035
C 0.6623 -4.6700 1.9635
H -4.5288 -1.2924 2.0655
C 2.3732 1.8715 -2.0071
H 0.1311 -5.9524 -0.9693
H -0.2475 2.4448 -1.4074
H -2.2601 0.1212 -0.3225
N -1.1593 4.9205 -1.2622
H 1.6228 -5.2419 -0.3265
C 1.7793 4.2969 -1.6887
H 0.2937 -4.9960 2.9338
H 1.7521 -4.7962 1.9373
H 1.8306 -0.6071 -1.1214

Structure: CN(C)[C@H]1N[C@H]2COCC[C@H]2[C@@H]1OC[C@H]1CCC[C@@H](CN)C1

15
C6H6O3
H 0.0821 0.5446 1.3458
C 3.1717 -0.6278 -1.1949
O -2.2848 0.9763 2.1383
H 2.7745 -0.9996 -2.1564
H -4.3607 0.6889 1.2521
O 4.3637 -0.5972 -0.9840
O -3.7634 0.3836 0.5577
C 0.8519 -0.2505 -0.5327
C -2.5141 0.5356 1.0409
H 2.5112 0.1821 0.7258
H -1.8489 -0.2761 -0.8912
H 0.5554 -0.6307 -1.5054
C -1.5009 0.0961 0.0620
C 2.1600 -0.1886 -0.2288
C -0.1976 0.1633 0.3708

Structure: O=C/C=C/C=C/C(=O)O

16
C6H9F
C 0.9249 -0.3993 0.2872
C 0.5313 2.0028 0.8678
C 1.1020 1.0624 0.1154
H -1.2356 0.5713 -1.0255
C -0.2453 -0.9827 1.0161
H 1.7680 1.3664 -0.6854
F -2.3432 -1.0820 -1.3095
H -1.0162 -0.3048 1.3524
H 0.1570 -2.1586 -0.8154
H -0.1277 1.7493 1.6868
C -1.0979 -0.4578 -1.3528
H -0.7758 -0.4657 -2.3935
C -0.1365 -1.1771 -0.4707
H 0.7154 3.0509 0.6829
H 1.8570 -0.9406 0.3879
H -0.0775 -1.8345 1.6560

Structure: C=C[C@H]1C[C@H]1CF

16
C6H9F
H 1.0500 0.5482 -1.1222
H 2.2399 -0.3371 0.9477
H -1.2089 -1.4243 -0.3396
C -0.6617 0.6449 0.2335
H 0.4596 -2.7379 0.2787
C 1.2581 -2.1660 0.7309
H 1.9325 -2.6908 1.3913
H -2.0438 2.2713 0.0182
F -0.2103 2.9596 0.4397
C 1.4149 -0.8661 0.4835
C -0.8501 -0.4890 -0.7385
H -0.8388 2.1364 -1.2822
C 0.5341 -0.0438 -0.3762
H -1.2115 -0.2499 -1.7279
C -1.0077 2.0226 -0.2104
H -0.8565 0.4219 1.2736

Structure: C=C[C@H]1C[C@@H]1CF